Geometry (computed, isolated molecules, Å, at the energy minimum):

28
C13H12O3
C -2.4536 -1.3188 -0.9590
H 1.4789 1.1651 -1.1572
H -2.5684 -0.7536 -1.8667
H -2.0844 3.2976 -1.3584
H -3.3229 1.5690 -0.1829
C 2.6527 0.2534 0.4278
C -2.3930 -2.9631 0.5402
C -1.5640 2.5479 -0.7812
C -2.6746 -2.7189 -0.7623
H -1.9296 0.6467 1.7405
O -0.1974 0.6629 0.6306
C 2.4349 0.8582 -0.7773
H -2.4148 -3.8493 1.1463
C -2.0539 -0.8244 0.2398
H -3.0002 -3.4405 -1.4896
C -2.2417 1.6037 -0.1354
O -2.0151 -1.8207 1.1718
H -0.4864 2.5941 -0.7364
C 4.6096 0.4378 -0.5444
C 1.8174 -0.1619 1.5261
H -0.0828 -0.3430 2.4472
H 5.6743 0.3024 -0.5753
C 0.4923 0.0114 1.6020
H 2.3068 -0.6499 2.3552
C 3.7123 0.9750 -1.4066
H 3.9330 1.4013 -2.3688
O 3.9876 -0.0074 0.5776
C -1.6170 0.5253 0.6964

Structure: C=C[C@H](O/C=C\c1ccco1)c1ccco1

38
C13H15N7OS2
H 0.7602 -2.4496 0.6272
S 1.4501 -0.1762 -1.9930
N 1.1758 -0.3701 0.7265
H 1.6962 -0.3895 1.5946
H -1.6191 -2.1816 1.2909
N 3.5789 1.1187 -1.3893
C -0.8744 -1.4392 1.5826
H -2.0877 -2.7129 3.8764
O -2.6860 -0.3170 2.5329
C -2.7622 1.2620 -2.2383
H -0.5433 1.9640 0.2270
H -1.2129 2.7328 -2.0250
H -0.8892 0.6366 2.1094
N 3.0399 0.7213 -0.1852
C -1.5813 -0.0839 1.6675
C 1.9359 0.0536 -0.3329
S 3.2570 1.0504 -4.0759
H -3.1460 0.5152 2.6634
H -0.2039 -1.4037 -0.4182
H -4.2370 -0.2975 -2.1551
C -2.0108 0.4034 0.3075
C -3.4272 0.1964 -1.6372
C 4.7723 1.9905 -3.8290
H 4.5721 2.8696 -3.2251
N -0.2502 -2.5150 4.9509
H -3.0527 1.5932 -3.2251
H 5.5218 1.3741 -3.3433
C -3.0549 -0.2305 -0.3686
N 0.9265 -1.9765 4.5453
C -1.0595 -2.4078 3.9221
C -1.3554 1.4745 -0.2946
N -0.4044 -1.8323 2.9054
N 0.8457 -1.5609 3.3262
C 2.8782 0.7297 -2.4062
H -3.5841 -1.0449 0.1085
C 0.2583 -1.4794 0.5654
H 5.1031 2.2792 -4.8232
C -1.7297 1.9029 -1.5645

Structure: CSc1nnc(NC[C@H]([C@H](O)c2ccccc2)n2cnnn2)s1